Geometry and vibrations, calculated (isolated molecules, Å, at the energy minimum)

C#CC[C@@H](C#N)CCO, C7H9NO:

Vibrational wavenumbers, cm⁻¹: 48, 79, 103, 148, 158, 238, 244, 283, 324, 336, 468, 510, 531, 593, 652, 665, 783, 858, 939, 958, 984, 1053, 1096, 1107, 1130, 1179, 1243, 1270, 1304, 1319, 1344, 1391, 1394, 1461, 1483, 1486, 1534, 2181, 2290, 3018, 3049, 3053, 3062, 3084, 3102, 3113, 3463, 3863
Zero-point energy: 382.6 kJ/mol
Entropy at 298.15 K (vibrations below 60 cm^-1 counted as 60): 414.1 J/(mol K)
Rotational constants (GHz): 1.934, 1.173, 0.805

18
C#CC[C@@H](C#N)CCO
C -1.9821 -2.5115 -0.8931
C -1.1159 -2.1465 -0.1396
C -0.0778 -1.6706 0.7702
C 0.0679 -0.1392 0.7139
C 1.0243 0.2899 1.7400
N 1.8026 0.6215 2.5286
C 0.5187 0.3491 -0.6648
C 0.6074 1.8560 -0.7508
O -0.6908 2.3723 -0.4874
H -2.7461 -2.8421 -1.5519
H 0.8771 -2.1328 0.5148
H -0.3203 -1.9764 1.7877
H -0.8927 0.3198 0.9482
H 1.4926 -0.0830 -0.9030
H -0.2004 -0.0126 -1.3995
H 0.9445 2.1439 -1.7493
H 1.3288 2.2346 -0.0214
H -0.6378 3.3276 -0.4426

C/C(=C\OC(F)(F)F)C(C)C, C7H11F3O:

Vibrational wavenumbers, cm⁻¹: 15, 44, 61, 96, 127, 180, 233, 249, 263, 270, 293, 360, 410, 453, 496, 530, 552, 625, 644, 686, 800, 827, 904, 923, 931, 972, 999, 1058, 1110, 1136, 1139, 1200, 1202, 1254, 1282, 1320, 1345, 1366, 1395, 1401, 1422, 1433, 1491, 1494, 1495, 1508, 1513, 1519, 1744, 3032, 3034, 3037, 3044, 3103, 3110, 3113, 3117, 3120, 3150, 3214
Zero-point energy: 459.6 kJ/mol
Entropy at 298.15 K (vibrations below 60 cm^-1 counted as 60): 459.9 J/(mol K)
Rotational constants (GHz): 2.337, 0.480, 0.470

22
C/C(=C\OC(F)(F)F)C(C)C
C -1.4701 -0.4608 -0.7803
C -0.1893 0.0142 -0.1644
C 0.9155 0.1999 -0.8787
O 0.9141 -0.0223 -2.2577
C 2.1204 -0.2290 -2.8068
F 2.7526 -1.2754 -2.2710
F 1.9524 -0.4537 -4.0958
F 2.9323 0.8241 -2.6647
C -0.1504 0.3197 1.3133
C -1.1952 1.3670 1.6943
C -0.3294 -0.9451 2.1523
H -2.2023 0.3469 -0.8109
H -1.3132 -0.8126 -1.7958
H -1.9057 -1.2706 -0.1959
H 1.8477 0.5634 -0.4726
H 0.8376 0.7316 1.5352
H -2.2047 0.9853 1.5387
H -1.0795 2.2745 1.1028
H -1.1003 1.6295 2.7476
H 0.4292 -1.6881 1.9105
H -1.3099 -1.3921 1.9869
H -0.2518 -0.7068 3.2130

Fc1ccc([C@H]2C=C[C@H](CCl)C=C2)cc1, C13H12ClF:

Vibrational wavenumbers, cm⁻¹: 20, 23, 64, 85, 125, 159, 211, 236, 302, 332, 394, 413, 423, 448, 470, 532, 547, 580, 631, 646, 698, 730, 757, 782, 821, 826, 830, 851, 878, 924, 939, 955, 977, 989, 997, 1006, 1034, 1035, 1085, 1110, 1120, 1176, 1185, 1189, 1218, 1224, 1260, 1265, 1275, 1320, 1338, 1345, 1348, 1377, 1412, 1442, 1452, 1487, 1549, 1644, 1657, 1683, 1730, 3005, 3010, 3082, 3147, 3149, 3159, 3171, 3178, 3182, 3184, 3214, 3215
Zero-point energy: 563.8 kJ/mol
Entropy at 298.15 K (vibrations below 60 cm^-1 counted as 60): 478.3 J/(mol K)
Rotational constants (GHz): 1.877, 0.193, 0.190

27
Fc1ccc([C@H]2C=C[C@H](CCl)C=C2)cc1
F -3.5310 -2.1047 3.4871
C -2.5797 -1.7889 2.5923
C -2.4342 -0.4655 2.2126
C -1.4499 -0.1472 1.2873
C -0.6230 -1.1342 0.7491
C 0.4471 -0.7603 -0.2607
C -0.1662 -0.1481 -1.4879
C 0.1503 1.0558 -1.9646
C 1.1932 1.9435 -1.3574
C 2.3262 2.2302 -2.3414
Cl 1.7562 3.1595 -3.7582
C 1.7864 1.3509 -0.1132
C 1.4691 0.1469 0.3625
C -0.8001 -2.4529 1.1563
C -1.7817 -2.7940 2.0831
H -3.0808 0.2877 2.6376
H -1.3203 0.8809 0.9755
H 0.9445 -1.6928 -0.5498
H -0.9283 -0.7356 -1.9859
H -0.3474 1.4291 -2.8503
H 0.7420 2.9112 -1.1118
H 3.1043 2.8281 -1.8741
H 2.7536 1.3043 -2.7173
H 2.5235 1.9504 0.4090
H 1.9426 -0.2124 1.2684
H -0.1664 -3.2282 0.7457
H -1.9300 -3.8136 2.4059

C=CC[C@@H](F)Cc1ccc(C#N)cc1, C12H12FN:

Vibrational wavenumbers, cm⁻¹: 25, 50, 70, 103, 115, 137, 156, 209, 265, 301, 380, 392, 410, 411, 437, 461, 549, 550, 612, 632, 655, 700, 763, 816, 856, 862, 863, 927, 948, 950, 976, 987, 994, 1024, 1043, 1056, 1103, 1130, 1160, 1201, 1219, 1224, 1237, 1247, 1303, 1320, 1330, 1347, 1362, 1393, 1414, 1446, 1462, 1477, 1491, 1549, 1611, 1661, 1696, 2280, 3045, 3046, 3059, 3099, 3104, 3138, 3146, 3188, 3200, 3209, 3214, 3237
Zero-point energy: 550.5 kJ/mol
Entropy at 298.15 K (vibrations below 60 cm^-1 counted as 60): 478.3 J/(mol K)
Rotational constants (GHz): 1.221, 0.390, 0.330

26
C=CC[C@@H](F)Cc1ccc(C#N)cc1
C -0.6275 -2.7450 1.3631
C 0.1692 -1.9795 2.1069
C 1.2344 -1.0830 1.5565
C 1.0450 0.3589 1.9889
F 2.1704 1.0796 1.5841
C -0.1941 1.0437 1.4291
C -0.2999 0.9937 -0.0702
C -1.2572 0.1870 -0.6855
C -1.3568 0.1220 -2.0681
C -0.4857 0.8735 -2.8565
C -0.5809 0.8134 -4.2862
N -0.6568 0.7626 -5.4408
C 0.4752 1.6886 -2.2547
C 0.5616 1.7461 -0.8723
H -1.3713 -3.3867 1.8127
H -0.5442 -2.7550 0.2840
H 0.0608 -1.9977 3.1869
H 2.2123 -1.4005 1.9243
H 1.2561 -1.1379 0.4675
H 1.0178 0.4207 3.0791
H -1.0680 0.5671 1.8747
H -0.1769 2.0800 1.7691
H -1.9304 -0.3973 -0.0734
H -2.1028 -0.5009 -2.5394
H 1.1431 2.2712 -2.8721
H 1.3068 2.3756 -0.4079

C#CCCC(OC(C)=O)OC(C)=O, C9H12O4:

Vibrational wavenumbers, cm⁻¹: 26, 30, 55, 59, 63, 89, 95, 111, 148, 216, 236, 254, 316, 333, 350, 448, 474, 520, 575, 603, 611, 644, 651, 657, 682, 805, 874, 903, 945, 988, 1008, 1034, 1047, 1065, 1073, 1076, 1116, 1160, 1229, 1254, 1269, 1292, 1359, 1366, 1398, 1409, 1419, 1436, 1480, 1480, 1483, 1487, 1488, 1488, 1809, 1821, 2177, 3059, 3063, 3066, 3067, 3100, 3119, 3142, 3142, 3142, 3183, 3184, 3463
Zero-point energy: 521.7 kJ/mol
Entropy at 298.15 K (vibrations below 60 cm^-1 counted as 60): 520.1 J/(mol K)
Rotational constants (GHz): 0.819, 0.661, 0.457

25
C#CCCC(OC(C)=O)OC(C)=O
C -0.5712 -1.7485 -3.2601
C -1.0828 -1.8329 -2.1723
C -1.6587 -1.9142 -0.8305
C -0.6312 -1.6243 0.2650
C 0.0006 -0.2636 0.1234
O -1.0216 0.7069 0.2228
C -0.6711 1.9589 -0.1783
C -1.8249 2.9002 -0.0248
O 0.4201 2.2368 -0.5917
O 0.8868 -0.0164 1.2105
C 2.1965 -0.2623 0.9680
C 3.0438 0.2268 2.1014
O 2.5948 -0.8050 -0.0272
H -0.1206 -1.6775 -4.2185
H -2.4854 -1.2083 -0.7513
H -2.0718 -2.9110 -0.6774
H 0.1738 -2.3579 0.2291
H -1.1096 -1.6827 1.2427
H 0.5420 -0.1475 -0.8111
H -2.1435 2.9175 1.0152
H -2.6639 2.5503 -0.6227
H -1.5252 3.8917 -0.3431
H 4.0729 -0.0684 1.9332
H 2.6796 -0.1800 3.0419
H 2.9705 1.3112 2.1558